Relaxed molecules: computed positions (Å); atoms in no particular order

atom	x (Å)	y (Å)	z (Å)
C1	-0.388	-1.179	-0.479
H2	-0.225	1.450	-0.548
N3	2.251	0.658	1.238
O4	-0.919	-0.254	0.397
Br5	-0.618	-0.656	-2.361
H6	-0.941	-2.100	-0.358
C7	-0.231	0.977	0.436
H8	-0.770	1.609	1.135
C9	1.159	0.815	0.894
H10	0.683	-1.318	-0.353

Bonds of each atom but hydrogen, with their lengths:
C1: O4 1.380, Br5 1.967, H6 1.081, H10 1.087
N3: C9 1.156
O4: C1 1.380, C7 1.411
Br5: C1 1.967
C7: H2 1.092, O4 1.411, H8 1.086, C9 1.472
C9: N3 1.156, C7 1.472

Triple bond: N3#C9

SMILES: N#CCOCBr

Atoms in the order of the SMILES: N3, C9, C7, O4, C1, Br5

---

atom	x (Å)	y (Å)	z (Å)
H1	-0.755	0.593	-1.343
C2	-1.273	-0.226	0.607
H3	-1.986	-0.966	0.255
C4	-0.305	0.150	-0.465
H5	1.070	-1.522	0.016
H6	1.256	-0.893	-1.689
C7	0.917	-0.710	-0.681
C8	1.058	0.670	-0.125
Cl9	1.531	0.860	1.552
H10	-0.764	-0.600	1.490
H11	1.477	1.447	-0.742
Cl12	-2.227	1.197	1.123

Bonds of each atom but hydrogen, with their lengths:
C2: H3 1.086, C4 1.493, H10 1.086, Cl12 1.789
C4: H1 1.081, C2 1.493, C7 1.510, C8 1.498
C7: C4 1.510, H5 1.081, H6 1.079, C8 1.494
C8: C4 1.498, C7 1.494, Cl9 1.753, H11 1.077
Cl9: C8 1.753
Cl12: C2 1.789

SMILES: ClC[C@@H]1C[C@@H]1Cl

Atoms in the order of the SMILES: Cl12, C2, C4, C7, C8, Cl9